Calculated electron affinities of radicals (gas phase, 298.15 K, ±2 kJ/mol)

| radical | anion | electron affinity (kJ/mol) |
| --- | --- | --- |
| [CH2]C(=O)NCC(=NC)OC | [CH2-]C(=O)NCC(=NC)OC | 170 |
| [CH2]C(=O)OCC(=NC)OC | [CH2-]C(=O)OCC(=NC)OC | 199 |
| CN=C(C[O])OC | CN=C(C[O-])OC | 214 |
| CN=C(C[N]C(C)=O)OC | CN=C(C[N-]C(C)=O)OC | 289 |